## Reaction enthalpies from bond strengths (calculated, gas phase, 298.15 K, bond dissociation enthalpies in kcal/mol, ±0.4 kcal/mol)

NC(=O)C=S + O -> NO + O=CC=S
Broken: N-C in NC(=O)C=S 80.5, O-H in O 118.6
Formed: N-O in NO 63.6, C-H in O=CC=S 70.1
ΔH = 199.1 - 133.7 = 65.4 kcal/mol